# Computed effects of one substituent (gas phase, 298.15 K, from a machine-learned potential, ±0.02 eV)

## Bond dissociation enthalpy

| substituent | molecule | product | bond dissociation enthalpy (eV) |
| --- | --- | --- | --- |
| hydroxy | Oc1cccc(OCC(F)(F)F)c1 | Oc1[c]c(OCC(F)(F)F)ccc1 + [H] | 4.957 |
| methyl | Cc1cccc(OCC(F)(F)F)c1 | Cc1[c]c(OCC(F)(F)F)ccc1 + [H] | 4.882 |
| tert-butyl | CC(C)(C)c1cccc(OCC(F)(F)F)c1 | CC(C)(C)c1[c]c(OCC(F)(F)F)ccc1 + [H] | 4.833 |
| mercapto | FC(F)(F)COc1cccc(S)c1 | FC(F)(F)COc1[c]c(S)ccc1 + [H] | 4.917 |
| fluoro | Fc1cccc(OCC(F)(F)F)c1 | Fc1[c]c(OCC(F)(F)F)ccc1 + [H] | 5.010 |

| substituent | molecule | product | bond dissociation enthalpy (eV) |
| --- | --- | --- | --- |
| mercapto | CN(C)N1CCOC(S)C1 | CN(C)N1[CH]COC(S)C1 + [H] | 4.089 |
| methoxycarbonyl | COC(=O)C1CN(N(C)C)CCO1 | COC(=O)C1CN(N(C)C)[CH]CO1 + [H] | 4.041 |
| vinyl | C=CC1CN(N(C)C)CCO1 | C=CC1CN(N(C)C)[CH]CO1 + [H] | 4.040 |
| methoxy | COC1CN(N(C)C)CCO1 | COC1CN(N(C)C)[CH]CO1 + [H] | 4.039 |
| formyl | CN(C)N1CCOC(C=O)C1 | CN(C)N1[CH]COC(C=O)C1 + [H] | 4.045 |

## Deprotonation enthalpy

| substituent | molecule | product | deprotonation enthalpy (eV) |
| --- | --- | --- | --- |
| acetyl | CCC1CC(=O)N(C(C)=O)C1 | CCC1[CH-]C(=O)N(C(C)=O)C1 | 15.569 |
| ethyl | CCC1CC(=O)N(CC)C1 | CCC1[CH-]C(=O)N(CC)C1 | 16.222 |
| bromo | CCC1CC(=O)N(Br)C1 | CCC1[CH-]C(=O)N(Br)C1 | 15.676 |
| acetoxy | CCC1CC(=O)N(OC(C)=O)C1 | CCC1[CH-]C(=O)N(OC(C)=O)C1 | 15.462 |
| aminomethyl | CCC1CC(=O)N(CN)C1 | CCC1[CH-]C(=O)N(CN)C1 | 16.044 |